**Electron affinities of radicals, calculated (isolated molecules, 298.15 K, machine-learned potential, ±0.02 eV)**

radical: anion, electron affinity (eV)
CS(=O)(=O)[CH]C(C=O)C(F)F: CS(=O)(=O)[CH-]C(C=O)C(F)F, 2.869
CS(=O)(=O)C[C](C=O)C(F)F: CS(=O)(=O)C[C-](C=O)C(F)F, 3.192
CS(=O)[C](C=O)Cc1ccc([N+](=O)[O-])cc1: CS(=O)[C-](C=O)Cc1ccc([N+](=O)[O-])cc1, 3.018
CSC[C](C=O)CC(C)=O: CSC[C-](C=O)CC(C)=O, 2.245
CSCC([CH]C(C)=O)C=O: CSCC(C=O)[CH-]C(C)=O, 2.253
[CH2]C(=O)CC(C=O)CSC: [CH2-]C(=O)CC(C=O)CSC, 2.368
CSC[C](F)C=O: CSC[C-](F)C=O, 2.012